Enthalpies of homolysis (computed, gas phase, 298.15 K, ±2 kJ/mol)

CC(C)c1ccncc1-c1ccccc1

bond: radicals formed, enthalpy of homolysis (kJ/mol)
C-C: methyl radical ([CH3]) + C[CH]c1ccncc1-c1ccccc1, 320.3
C-H: C[C](C)c1ccncc1-c1ccccc1 + hydrogen atom ([H]), 371.1
C-C: isopropyl radical (C[CH]C) + [c]1ccncc1-c1ccccc1, 415.9
C-H: [CH2]C(C)c1ccncc1-c1ccccc1 + hydrogen atom ([H]), 425.2
C-H: CC(C)c1ccn[c]c1-c1ccccc1 + hydrogen atom ([H]), 448.2
C-H: CC(C)c1c[c]ncc1-c1ccccc1 + hydrogen atom ([H]), 450.0
C-H: CC(C)c1[c]cncc1-c1ccccc1 + hydrogen atom ([H]), 469.0
C-H: CC(C)c1ccncc1-c1[c]cccc1 + hydrogen atom ([H]), 470.7
C-H: CC(C)c1ccncc1-c1c[c]ccc1 + hydrogen atom ([H]), 471.3
C-H: CC(C)c1ccncc1-c1cc[c]cc1 + hydrogen atom ([H]), 472.7
C-C: CC(C)c1[c]cncc1 + phenyl radical ([c]1ccccc1), 488.4

c1cc2conc2nn1

C-H: [c]1cnnc2nocc12 + hydrogen atom ([H]), 464.4
C-H: [c]1cc2conc2nn1 + hydrogen atom ([H]), 470.4
C-H: [c]1onc2nnccc12 + hydrogen atom ([H]), 496.7

CC(O)C(O)Br

C-Br: CC(O)[CH]O + bromine atom ([Br]), 301.7
C-C: methyl radical ([CH3]) + O[CH]C(O)Br, 366.8
C-C: C[CH]O + O[CH]Br, 369.0
C-H: C[C](O)C(O)Br + hydrogen atom ([H]), 371.0
C-O: C[CH]C(O)Br + hydroxyl radical ([OH]), 397.7
C-H: CC(O)[C](O)Br + hydrogen atom ([H]), 413.7
C-O: CC(O)[CH]Br + hydroxyl radical ([OH]), 417.0
C-H: [CH2]C(O)C(O)Br + hydrogen atom ([H]), 431.1
O-H: CC(O)C([O])Br + hydrogen atom ([H]), 443.1
O-H: CC([O])C(O)Br + hydrogen atom ([H]), 454.7

CSc1cc(N)on1

C-S: methyl radical ([CH3]) + Nc1cc([S])no1, 301.7
N-H: CSc1cc([NH])on1 + hydrogen atom ([H]), 366.3
C-S: C[S] + Nc1c[c]no1, 381.3
C-H: [CH2]Sc1cc(N)on1 + hydrogen atom ([H]), 400.7
C-N: CSc1c[c]on1 + amino radical ([NH2]), 470.2
C-H: CSc1[c]c(N)on1 + hydrogen atom ([H]), 511.2